Electron affinities of radicals, calculated (gas phase, 298.15 K, from a machine-learned potential, ±0.5 kcal/mol)

radical: anion; electron affinity (kcal/mol)
C=CC(=O)OCC[O]: C=CC(=O)OCC[O-]; 49.9